A relaxed molecule, calculated positions (Å). Atoms in the order of the SMILES, hydrogens last

## COO/C=C\S

C1: at (0.456, -1.070, -1.505)
O2: at (-0.793, -1.251, -0.862)
O3: at (-1.089, 0.018, -0.204)
C4: at (-0.608, -0.077, 1.075)
C5: at (0.017, 0.956, 1.643)
S6: at (0.403, 2.485, 0.890)
H7: at (0.391, -0.291, -2.264)
H8: at (0.666, -2.029, -1.971)
H9: at (1.235, -0.829, -0.781)
H10: at (-0.824, -1.002, 1.589)
H11: at (0.295, 0.887, 2.684)
H12: at (-0.149, 2.203, -0.294)

C4=C5 Z: O3 and S6 on the same side